Bonds broken and formed (computed, isolated molecules, 298.15 K, bond dissociation enthalpies in kcal/mol, machine-learned potential, ±0.4 kcal/mol)

C[N+]([O-])=CCO + C → CCC=[N+](C)[O-] + O; broken C-O in C[N+]([O-])=CCO 71.3, C-H in C 104.7; formed C-C in CCC=[N+](C)[O-] 65.2, O-H in O 118.6; ΔH 176.0 - 183.8 = -7.8 kcal/mol